# Isomers, calculated (gas phase, 298.15 K)

## C8H14O2 (±1.9 kJ/mol)

| isomer | enthalpy above the lowest of these (kJ/mol) |
| --- | --- |
| CCC(=O)/C=C(\O)C(C)C | 0.0 |
| CC(=O)[C@@H]1CCCCOC1 | 68.8 |
| C=C(C)CC(=O)CCCO | 84.5 |
| C=CC[C@@H](O)/C=C/COC | 205.3 |
| OCCO/C=C/C1CCC1 | 206.6 |
| OC[C@@H](C[C@H]1CO1)C1CC1 | 233.6 |

## C6H7F3O2 (±2 kJ/mol)

| isomer | enthalpy above the lowest of these (kJ/mol) |
| --- | --- |
| C[C@@H]1C[C@@H](C(F)(F)F)OC1=O | 0.0 |
| COC(=O)/C=C(\C)C(F)(F)F | 69.0 |
| COC(=O)C/C=C/C(F)(F)F | 77.6 |
| CC(=O)/C=C/COC(F)(F)F | 104.0 |
| CC(=O)C/C=C\OC(F)(F)F | 105.9 |
| CCC(=C=O)COC(F)(F)F | 134.6 |
| COCC(=O)/C=C/C(F)(F)F | 173.4 |
| O=C(/C=C/[C@@H](O)CF)C(F)F | 184.4 |

## C8H10N2O2 (±2 kJ/mol)

| isomer | enthalpy above the lowest of these (kJ/mol) |
| --- | --- |
| CCc1ccnc(CC(=O)O)n1 | 0.0 |
| CC(C)c1nccc(C(=O)O)n1 | 1.9 |
| CC(=O)Nc1ccc(C(C)=O)[nH]1 | 5.4 |
| NCc1ncccc1CC(=O)O | 13.8 |
| CCc1nccc(OC(C)=O)n1 | 33.2 |
| CC(=O)Nc1cccnc1CO | 37.7 |
| CCc1nccc(C(=O)OC)n1 | 62.0 |
| CC(=O)Cc1ccnc(CO)n1 | 81.2 |
| CC(=O)Cc1nccc(CO)n1 | 83.5 |
| COCc1nccc(C(C)=O)n1 | 140.7 |
| COCc1nccc([C@@H]2CO2)n1 | 262.3 |
| O=[N+]([O-])c1ccc(C2CCC2)[nH]1 | 407.9 |

## C4H8F2O2 (±1.5 kJ/mol)

| isomer | enthalpy above the lowest of these (kJ/mol) |
| --- | --- |
| CO[C@@H](O)CC(F)F | 0.0 |
| OCC(CO)C(F)F | 4.7 |
| O[C@@H](CF)[C@@H](O)CF | 20.4 |
| COC[C@@H](O)C(F)F | 39.2 |

## C12H14F3N3O4 (±4 kJ/mol)

| isomer | enthalpy above the lowest of these (kJ/mol) |
| --- | --- |
| CC(C)c1nc(O[C@@H](C)C(=O)NC(=O)O)ncc1C(F)(F)F | 0.0 |
| C[C@@]12CO[C@@H]1[C@H]([C@@H](N)C(F)(F)F)[C@@H](OC(=O)c1cnno1)C2 | 371.3 |

## C5H11NOS (±1.5 kJ/mol)

| isomer | enthalpy above the lowest of these (kJ/mol) |
| --- | --- |
| CC(C)(S)CC(N)=O | 0.0 |
| C[C@@H](S)CCC(N)=O | 4.7 |
| CS[C@@H](N)CC(C)=O | 81.3 |
| C=C(C)C[C@@](N)(O)S | 112.1 |
| CO[C@@]1(C)CSCN1 | 122.4 |
| CO/C(C)=N/CSC | 136.6 |
| CN(/C=C/S)CCO | 186.3 |
| CS[C@@H]1O[C@H]1N(C)C | 240.1 |